Deprotonation enthalpies (computed, gas phase, 298.15 K, from a machine-learned potential, ±0.03 eV)

**CN(C)c1cccc(C=CCO)c1**

{"ion_formed": "CN(C)c1cccc(C=CC[O-])c1", "atom": "O", "deprotonation_enthalpy_ev": 15.959}

**CN(C)c1cccc(C=CCS)c1**

{"ion_formed": "CN(C)c1cccc(C=CC[S-])c1", "atom": "S", "deprotonation_enthalpy_ev": 15.018}

**COC(=O)CC=Cc1cccc(C#N)c1**

{"ion_formed": "COC(=O)[CH-]C=Cc1cccc(C#N)c1", "atom": "C", "deprotonation_enthalpy_ev": 14.624}

**COC(=O)CC=Cc1cccc(C(=O)O)c1**

{"ion_formed": "COC(=O)CC=Cc1cccc(C(=O)[O-])c1", "atom": "O", "deprotonation_enthalpy_ev": 14.685}
{"ion_formed": "COC(=O)[CH-]C=Cc1cccc(C(=O)O)c1", "atom": "C", "deprotonation_enthalpy_ev": 14.877}

**COC(=O)CC=Cc1cccc(C(F)(F)F)c1**

{"ion_formed": "COC(=O)[CH-]C=Cc1cccc(C(F)(F)F)c1", "atom": "C", "deprotonation_enthalpy_ev": 14.735}

**COC(=O)CC=Cc1cccc(C2CC2)c1**

{"ion_formed": "COC(=O)[CH-]C=Cc1cccc(C2CC2)c1", "atom": "C", "deprotonation_enthalpy_ev": 15.016}

**COC(=O)CC=Cc1cccc(C=O)c1**

{"ion_formed": "COC(=O)[CH-]C=Cc1cccc(C=O)c1", "atom": "C", "deprotonation_enthalpy_ev": 14.743}

**COC(=O)CC=Cc1cccc(Cl)c1**

{"ion_formed": "COC(=O)[CH-]C=Cc1cccc(Cl)c1", "atom": "C", "deprotonation_enthalpy_ev": 14.830}